Calculated positions (Å), relaxed molecules. Atoms in the order of the SMILES, hydrogens last

atom,x (Å),y (Å),z (Å)
C1,-0.935,-3.296,-1.126
C2,-0.741,-1.880,-1.646
C3,0.120,-1.856,-2.894
O4,0.675,-2.820,-3.361
C5,-0.102,-0.974,-0.632
C6,-0.576,0.232,-0.304
C7,0.008,1.169,0.664
C8,-0.745,2.274,1.069
C9,-0.244,3.183,1.994
C10,1.026,3.001,2.528
C11,1.790,1.909,2.125
C12,1.290,1.004,1.201
H13,-1.365,-3.934,-1.895
H14,0.022,-3.729,-0.839
H15,-1.591,-3.292,-0.258
H16,-1.699,-1.437,-1.936
H17,0.229,-0.860,-3.361
H18,0.802,-1.355,-0.168
H19,-1.499,0.565,-0.769
H20,-1.734,2.418,0.655
H21,-0.845,4.030,2.295
H22,1.421,3.705,3.246
H23,2.785,1.769,2.527
H24,1.906,0.173,0.887

Bonds of each atom but hydrogen, with their lengths:
C1: C2 1.521, H13 1.088, H14 1.089, H15 1.088
C2: C1 1.521, C3 1.516, C5 1.502, H16 1.095
C3: C2 1.516, O4 1.206, H17 1.105
O4: C3 1.206
C5: C2 1.502, C6 1.337, H18 1.085
C6: C5 1.337, C7 1.468, H19 1.086
C7: C6 1.468, C8 1.397, C12 1.400
C8: C7 1.397, C9 1.390, H20 1.082
C9: C8 1.390, C10 1.390, H21 1.081
C10: C9 1.390, C11 1.392, H22 1.080
C11: C10 1.392, C12 1.387, H23 1.082
C12: C7 1.400, C11 1.387, H24 1.081

Double bonds: C3=O4, C5=C6
Aromatic bonds: C7:C8, C7:C12, C8:C9, C9:C10, C10:C11, C11:C12

C2 [C@H]: H16, C3, C5 anticlockwise seen from C1
C5=C6 E: C2 and C7 on opposite sides

SMILES: C[C@H](C=O)/C=C/c1ccccc1


atom,x (Å),y (Å),z (Å)
C1,-2.693,-2.344,-0.710
C2,-2.718,-1.787,-1.920
C3,-1.771,-0.726,-2.417
C4,-0.739,-0.300,-1.414
C5,0.482,-0.961,-1.316
C6,1.417,-0.599,-0.353
C7,1.161,0.436,0.546
C8,2.175,0.797,1.565
C9,1.755,1.294,2.925
C10,2.391,2.239,1.954
C11,-0.063,1.101,0.445
C12,-0.996,0.736,-0.517
H13,-1.957,-2.058,0.030
H14,-3.412,-3.103,-0.436
H15,-3.473,-2.105,-2.630
H16,-2.358,0.141,-2.733
H17,-1.278,-1.098,-3.319
H18,0.705,-1.772,-1.999
H19,2.360,-1.127,-0.295
H20,3.062,0.178,1.544
H21,2.334,0.970,3.778
H22,0.695,1.386,3.103
H23,1.760,2.969,1.470
H24,3.403,2.561,2.143
H25,-0.299,1.912,1.123
H26,-1.941,1.261,-0.571

Bonds of each atom but hydrogen, with their lengths:
C1: C2 1.332, H13 1.082, H14 1.081
C2: C1 1.332, C3 1.506, H15 1.084
C3: C2 1.506, C4 1.501, H16 1.094, H17 1.093
C4: C3 1.501, C5 1.392, C12 1.394
C5: C4 1.392, C6 1.390, H18 1.083
C6: C5 1.390, C7 1.395, H19 1.082
C7: C6 1.395, C8 1.482, C11 1.397
C8: C7 1.482, C9 1.508, C10 1.509, H20 1.082
C9: C8 1.508, C10 1.497, H21 1.081, H22 1.079
C10: C8 1.509, C9 1.497, H23 1.079, H24 1.079
C11: C7 1.397, C12 1.389, H25 1.083
C12: C4 1.394, C11 1.389, H26 1.082

Double bond: C1=C2
Aromatic bonds: C4:C5, C4:C12, C5:C6, C6:C7, C7:C11, C11:C12

SMILES: C=CCc1ccc(C2CC2)cc1


atom,x (Å),y (Å),z (Å)
C1,-2.066,-2.502,-3.955
C2,-2.321,-1.863,-2.815
C3,-1.919,-0.443,-2.545
C4,-0.923,-0.347,-1.433
C5,-0.775,0.542,-0.393
C6,0.385,0.118,0.299
C7,1.006,0.708,1.490
C8,2.248,0.252,1.941
C9,2.843,0.806,3.066
C10,2.182,1.821,3.735
F11,2.755,2.361,4.825
C12,0.954,2.298,3.319
C13,0.370,1.732,2.192
N14,0.912,-0.963,-0.276
N15,0.106,-1.218,-1.319
H16,-1.562,-2.003,-4.774
H17,-2.365,-3.529,-4.105
H18,-2.824,-2.384,-2.008
H19,-2.790,0.150,-2.266
H20,-1.507,-0.005,-3.456
H21,-1.412,1.381,-0.178
H22,2.743,-0.540,1.398
H23,3.802,0.464,3.424
H24,0.471,3.091,3.871
H25,-0.593,2.094,1.862
H26,0.281,-2.021,-1.896

Bonds of each atom but hydrogen, with their lengths:
C1: C2 1.332, H16 1.083, H17 1.080
C2: C1 1.332, C3 1.500, H18 1.084
C3: C2 1.500, C4 1.496, H19 1.090, H20 1.092
C4: C3 1.496, C5 1.376, N15 1.353
C5: C4 1.376, C6 1.416, H21 1.075
C6: C5 1.416, C7 1.467, N14 1.333
C7: C6 1.467, C8 1.398, C13 1.395
C8: C7 1.398, C9 1.388, H22 1.080
C9: C8 1.388, C10 1.384, H23 1.079
C10: C9 1.384, F11 1.345, C12 1.382
F11: C10 1.345
C12: C10 1.382, C13 1.390, H24 1.080
C13: C7 1.395, C12 1.390, H25 1.080
N14: C6 1.333, N15 1.343
N15: C4 1.353, N14 1.343, H26 1.004

Double bond: C1=C2
Aromatic bonds: C4:C5, C4:N15, C5:C6, C6:N14, C7:C8, C7:C13, C8:C9, C9:C10, C10:C12, C12:C13, N14:N15

SMILES: C=CCc1cc(-c2ccc(F)cc2)n[nH]1


atom,x (Å),y (Å),z (Å)
C1,0.245,1.254,-1.939
O2,-0.207,1.727,-0.681
C3,0.750,1.565,0.316
N4,0.285,2.120,1.561
C5,0.100,0.916,2.196
O6,-0.383,0.614,3.249
C7,0.774,0.161,1.029
C8,0.027,-0.953,0.423
C9,-1.288,-1.278,0.375
C10,-1.382,-2.457,-0.432
C11,-0.116,-2.757,-0.808
O12,0.763,-1.854,-0.296
H13,0.448,0.183,-1.912
H14,1.149,1.784,-2.251
H15,-0.551,1.451,-2.650
H16,1.721,1.937,-0.022
H17,-0.076,3.036,1.769
H18,1.784,-0.150,1.291
H19,-2.085,-0.746,0.863
H20,-2.269,-3.008,-0.686
H21,0.312,-3.546,-1.398

Bonds of each atom but hydrogen, with their lengths:
C1: O2 1.418, H13 1.090, H14 1.093, H15 1.085
O2: C1 1.418, C3 1.391
C3: O2 1.391, N4 1.440, C7 1.575, H16 1.093
N4: C3 1.440, C5 1.374, H17 1.006
C5: N4 1.374, O6 1.197, C7 1.545
O6: C5 1.197
C7: C3 1.575, C5 1.545, C8 1.472, H18 1.089
C8: C7 1.472, C9 1.355, O12 1.368
C9: C8 1.355, C10 1.432, H19 1.075
C10: C9 1.432, C11 1.354, H20 1.075
C11: C10 1.354, O12 1.360, H21 1.074
O12: C8 1.368, C11 1.360

Double bond: C5=O6
Aromatic bonds: C8:C9, C8:O12, C9:C10, C10:C11, C11:O12

SMILES: CO[C@H]1NC(=O)[C@H]1c1ccco1


atom,x (Å),y (Å),z (Å)
C1,1.349,-2.562,0.180
S2,2.018,-0.975,-0.189
O3,2.122,-0.229,1.033
O4,3.159,-1.138,-1.034
C5,0.738,-0.184,-1.157
C6,-0.428,0.173,-0.261
O7,-1.277,-0.639,0.023
C8,-0.432,1.575,0.316
N9,-1.626,1.885,1.058
N10,-2.802,1.847,0.313
O11,-2.699,2.019,-0.888
O12,-3.827,1.702,0.946
H13,2.068,-3.030,0.850
H14,0.386,-2.442,0.666
H15,1.262,-3.128,-0.742
H16,1.230,0.690,-1.579
H17,0.428,-0.863,-1.947
H18,-0.295,2.305,-0.478
H19,0.418,1.655,0.996
H20,-1.791,1.340,1.893

Bonds of each atom but hydrogen, with their lengths:
C1: S2 1.761, H13 1.089, H14 1.085, H15 1.085
S2: C1 1.761, O3 1.435, O4 1.429, C5 1.789
O3: S2 1.435
O4: S2 1.429
C5: S2 1.789, C6 1.513, H16 1.088, H17 1.087
C6: C5 1.513, O7 1.209, C8 1.516
O7: C6 1.209
C8: C6 1.516, N9 1.440, H18 1.087, H19 1.091
N9: C8 1.440, N10 1.393, H20 1.011
N10: N9 1.393, O11 1.218, O12 1.213
O11: N10 1.218
O12: N10 1.213

Double bonds: S2=O3, S2=O4, C6=O7, N10=O11

SMILES: CS(=O)(=O)CC(=O)CN[N+](=O)[O-]


atom,x (Å),y (Å),z (Å)
C1,-1.713,0.572,-2.035
C2,-0.819,0.415,-1.053
C3,-0.453,1.493,-0.142
C4,0.499,1.535,0.802
C5,1.491,0.490,1.219
C6,0.977,-0.333,2.400
O7,-0.157,-0.774,-0.768
C8,-0.402,-1.888,-1.483
F9,0.357,-2.846,-0.980
F10,-1.672,-2.282,-1.409
F11,-0.100,-1.752,-2.774
H12,-2.005,-0.211,-2.712
H13,-2.163,1.544,-2.151
H14,-1.066,2.374,-0.278
H15,0.542,2.458,1.370
H16,2.410,0.999,1.512
H17,1.736,-0.170,0.393
H18,0.080,-0.882,2.116
H19,0.728,0.308,3.245
H20,1.729,-1.049,2.728

Bonds of each atom but hydrogen, with their lengths:
C1: C2 1.337, H12 1.075, H13 1.077
C2: C1 1.337, C3 1.458, O7 1.390
C3: C2 1.458, C4 1.341, H14 1.082
C4: C3 1.341, C5 1.500, H15 1.085
C5: C4 1.500, C6 1.528, H16 1.091, H17 1.085
C6: C5 1.528, H18 1.089, H19 1.089, H20 1.089
O7: C2 1.390, C8 1.346
C8: O7 1.346, F9 1.322, F10 1.332, F11 1.333
F9: C8 1.322
F10: C8 1.332
F11: C8 1.333

Double bonds: C1=C2, C3=C4

C3=C4 Z: C2 and C5 on the same side

SMILES: C=C(/C=C\CC)OC(F)(F)F


atom,x (Å),y (Å),z (Å)
O1,-3.518,-0.658,-0.199
N2,-2.557,-0.344,0.772
C3,-1.884,0.689,0.428
Si4,-2.156,1.606,-1.203
C5,-0.835,1.125,1.418
O6,0.417,1.346,0.791
C7,1.136,0.255,0.387
C8,0.760,-1.067,0.603
C9,1.595,-2.091,0.155
C10,2.784,-1.810,-0.500
C11,3.146,-0.481,-0.713
C12,2.329,0.548,-0.274
H13,-3.930,-1.451,0.152
H14,-3.570,1.999,-1.319
H15,-1.768,0.736,-2.324
H16,-1.307,2.809,-1.172
H17,-1.104,2.093,1.837
H18,-0.758,0.401,2.231
H19,-0.166,-1.314,1.097
H20,1.300,-3.117,0.325
H21,3.422,-2.612,-0.844
H22,4.070,-0.245,-1.222
H23,2.595,1.584,-0.426

Bonds of each atom but hydrogen, with their lengths:
O1: N2 1.402, H13 0.960
N2: O1 1.402, C3 1.280
C3: N2 1.280, Si4 1.891, C5 1.507
Si4: C3 1.891, H14 1.472, H15 1.471, H16 1.473
C5: C3 1.507, O6 1.418, H17 1.089, H18 1.091
O6: C5 1.418, C7 1.368
C7: O6 1.368, C8 1.391, C12 1.395
C8: C7 1.391, C9 1.395, H19 1.078
C9: C8 1.395, C10 1.386, H20 1.081
C10: C9 1.386, C11 1.394, H21 1.081
C11: C10 1.394, C12 1.385, H22 1.081
C12: C7 1.395, C11 1.385, H23 1.080

Double bond: N2=C3
Aromatic bonds: C7:C8, C7:C12, C8:C9, C9:C10, C10:C11, C11:C12

N2=C3 Z: O1 and Si4 on the same side

SMILES: O/N=C(\[SiH3])COc1ccccc1


atom,x (Å),y (Å),z (Å)
N1,1.944,-2.374,1.958
C2,1.370,-1.551,1.376
C3,0.661,-0.562,0.659
C4,0.733,0.811,0.710
C5,-0.203,1.328,-0.220
C6,-0.810,0.240,-0.803
O7,-1.769,0.112,-1.744
N8,-0.298,-0.897,-0.281
H9,1.389,1.372,1.351
H10,-0.409,2.361,-0.434
H11,-2.037,0.987,-2.029
H12,-0.573,-1.826,-0.544

Bonds of each atom but hydrogen, with their lengths:
N1: C2 1.160
C2: N1 1.160, C3 1.412
C3: C2 1.412, C4 1.376, N8 1.384
C4: C3 1.376, C5 1.417, H9 1.075
C5: C4 1.417, C6 1.376, H10 1.075
C6: C5 1.376, O7 1.350, N8 1.352
O7: C6 1.350, H11 0.958
N8: C3 1.384, C6 1.352, H12 1.004

Triple bond: N1#C2
Aromatic bonds: C3:C4, C3:N8, C4:C5, C5:C6, C6:N8

SMILES: N#Cc1ccc(O)[nH]1